Computed enthalpies of isomers (isolated molecules, 298.15 K)

**C10H16N4O (±0.03 eV)**

isomer	enthalpy above the lowest of these (eV)
O=C(Nc1nnc[nH]1)C1CCCCCC1	0.000
CN[C@H]1CC[C@H](/C=N/c2ncno2)CC1	1.834

**C15H23N3O4 (±0.04 eV)**

isomer	enthalpy above the lowest of these (eV)
CCO[C@@]12CCCO[C@]1(C)OCC[C@H]2NC(=O)c1cnc[nH]1	0.000
CC(=O)NCCO[C@@H]1C[C@@H](N(C)c2ccco2)[C@H](C(N)=O)C1	0.119
Cc1cc(C)n(/C=C(\CCO)C(=O)O[C@@H]2CCCNCO2)n1	0.938
O=Cc1c(O)nnn1CCC[C@@H]1CCC[C@@H](O)CC[C@@H]1C=O	1.709

**C6H8ClNO2 (±0.02 eV)**

isomer	enthalpy above the lowest of these (eV)
NC(=O)CC(=O)/C=C/CCl	0.000
CC(=O)C[C@@H]1C(=O)N[C@@H]1Cl	0.141
CC(=O)NCC(=O)/C=C/Cl	0.165
N[C@@](O)(Cl)Cc1ccco1	0.280
N#CC[C@@H](O)C(=O)CCCl	0.347
N#CCC(=O)C[C@@H](O)CCl	0.355
CC(=O)NCC(=C=O)CCl	0.425
N[C@@](O)(CCl)c1ccco1	0.524
CC#CN[C@@H](CCl)C(=O)O	1.411
OCCc1cc(CCl)on1	1.502
O=[N+]([O-])[C@@H]1CCC=C[C@H]1Cl	2.827
O=[N+]([O-])C1=CCC[C@@H]1CCl	3.003

**C5H6F3NO2 (±0.009 eV)**

isomer	enthalpy above the lowest of these (eV)
NC(=O)[C@@H]1C[C@H]1OC(F)(F)F	0.000
NC(=O)[C@@H]1C[C@@H]1OC(F)(F)F	0.126

**C3H7N7O2 (±0.01 eV)**

isomer	enthalpy above the lowest of these (eV)
NNc1ncn(/C(=N/O)NO)n1	0.000
NNc1ncn(/C(=N\O)NO)n1	0.047

**C9H13N3O5S (±0.012 eV)**

isomer	enthalpy above the lowest of these (eV)
CCS(=O)(=O)/C(=C/CCO)c1n[nH]cc1[N+](=O)[O-]	0.000
CCS(=O)(=O)/C(=C\CCO)c1n[nH]cc1[N+](=O)[O-]	0.085